**Conformers (computed, gas phase, atoms numbered as in the SMILES, hydrogens last, from a machine-learned potential, ±0.1 kcal/mol)**

CC(=O)O[P@H]CC(N)=O

{"conformer": "1", "shape": "C1-C2-O4-P5 -170°; C2-O4-P5-C6 -70°; O4-P5-C6-C7 -36°; P5-C6-C7-N8 101°; C6-C7-N8-H16 -176°", "energy_above_the_lowest_kcal_per_mol": 0.00}
{"conformer": "2", "shape": "C1-C2-O4-P5 -172°; C2-O4-P5-C6 -77°; O4-P5-C6-C7 130°; P5-C6-C7-N8 -72°; C6-C7-N8-H16 13°; hydrogen bond N8-H···O3 2.02 Å", "energy_above_the_lowest_kcal_per_mol": 1.09}
{"conformer": "3", "shape": "C1-C2-O4-P5 -164°; C2-O4-P5-C6 55°; O4-P5-C6-C7 54°; P5-C6-C7-N8 89°; C6-C7-N8-H16 -170°", "energy_above_the_lowest_kcal_per_mol": 1.64}
{"conformer": "4", "shape": "C1-C2-O4-P5 -180°; C2-O4-P5-C6 53°; O4-P5-C6-C7 53°; P5-C6-C7-N8 -102°; C6-C7-N8-H16 -176°", "energy_above_the_lowest_kcal_per_mol": 1.92}

CC(=O)O[P@H]CCF

{"conformer": "1", "shape": "C1-C2-O4-P5 -171°; C2-O4-P5-C6 -77°; O4-P5-C6-C7 -43°; P5-C6-C7-F8 -63°", "energy_above_the_lowest_kcal_per_mol": 0.00}
{"conformer": "2", "shape": "C1-C2-O4-P5 -179°; C2-O4-P5-C6 -75°; O4-P5-C6-C7 -38°; P5-C6-C7-F8 73°", "energy_above_the_lowest_kcal_per_mol": 0.69}
{"conformer": "3", "shape": "C1-C2-O4-P5 173°; C2-O4-P5-C6 167°; O4-P5-C6-C7 -55°; P5-C6-C7-F8 -64°", "energy_above_the_lowest_kcal_per_mol": 0.77}
{"conformer": "4", "shape": "C1-C2-O4-P5 179°; C2-O4-P5-C6 64°; O4-P5-C6-C7 71°; P5-C6-C7-F8 60°", "energy_above_the_lowest_kcal_per_mol": 1.30}
{"conformer": "5", "shape": "C1-C2-O4-P5 -170°; C2-O4-P5-C6 -76°; O4-P5-C6-C7 114°; P5-C6-C7-F8 67°", "energy_above_the_lowest_kcal_per_mol": 1.34}

CC(=O)O[P@H]CCN

{"conformer": "1", "shape": "C1-C2-O4-P5 -179°; C2-O4-P5-C6 84°; O4-P5-C6-C7 -55°; P5-C6-C7-N8 -63°; C6-C7-N8-H17 82°; hydrogen bond N8-H···O3 2.20 Å", "energy_above_the_lowest_kcal_per_mol": 0.00}
{"conformer": "2", "shape": "C1-C2-O4-P5 -173°; C2-O4-P5-C6 -77°; O4-P5-C6-C7 -31°; P5-C6-C7-N8 -59°; C6-C7-N8-H17 76°", "energy_above_the_lowest_kcal_per_mol": 0.36}
{"conformer": "3", "shape": "C1-C2-O4-P5 -174°; C2-O4-P5-C6 -76°; O4-P5-C6-C7 -29°; P5-C6-C7-N8 -57°; C6-C7-N8-H17 63°", "energy_above_the_lowest_kcal_per_mol": 0.45}
{"conformer": "4", "shape": "C1-C2-O4-P5 -173°; C2-O4-P5-C6 -76°; O4-P5-C6-C7 -41°; P5-C6-C7-N8 179°; C6-C7-N8-H17 57°", "energy_above_the_lowest_kcal_per_mol": 0.74}
{"conformer": "5", "shape": "C1-C2-O4-P5 -173°; C2-O4-P5-C6 -78°; O4-P5-C6-C7 -45°; P5-C6-C7-N8 -178°; C6-C7-N8-H17 177°", "energy_above_the_lowest_kcal_per_mol": 1.09}

CC(=O)O[P@H]CCl

{"conformer": "1", "shape": "C1-C2-O4-P5 -176°; C2-O4-P5-C6 -72°; O4-P5-C6-Cl7 -42°", "energy_above_the_lowest_kcal_per_mol": 0.00}
{"conformer": "2", "shape": "C1-C2-O4-P5 -170°; C2-O4-P5-C6 -76°; O4-P5-C6-Cl7 -156°", "energy_above_the_lowest_kcal_per_mol": 0.46}
{"conformer": "3", "shape": "C1-C2-O4-P5 -168°; C2-O4-P5-C6 98°; O4-P5-C6-Cl7 -50°", "energy_above_the_lowest_kcal_per_mol": 1.64}
{"conformer": "4", "shape": "C1-C2-O4-P5 173°; C2-O4-P5-C6 168°; O4-P5-C6-Cl7 79°", "energy_above_the_lowest_kcal_per_mol": 1.73}
{"conformer": "5", "shape": "C1-C2-O4-P5 1°; C2-O4-P5-C6 -114°; O4-P5-C6-Cl7 78°", "energy_above_the_lowest_kcal_per_mol": 6.08}

CC(=O)O[P@H]CN

{"conformer": "1", "shape": "C1-C2-O4-P5 -170°; C2-O4-P5-C6 -75°; O4-P5-C6-N7 100°; P5-C6-N7-H14 -52°; hydrogen bond N7-H···O3 2.25 Å", "energy_above_the_lowest_kcal_per_mol": 0.00}
{"conformer": "2", "shape": "C1-C2-O4-P5 -167°; C2-O4-P5-C6 77°; O4-P5-C6-N7 -42°; P5-C6-N7-H14 -177°", "energy_above_the_lowest_kcal_per_mol": 0.41}
{"conformer": "3", "shape": "C1-C2-O4-P5 173°; C2-O4-P5-C6 167°; O4-P5-C6-N7 -54°; P5-C6-N7-H14 177°", "energy_above_the_lowest_kcal_per_mol": 0.62}
{"conformer": "4", "shape": "C1-C2-O4-P5 -171°; C2-O4-P5-C6 -82°; O4-P5-C6-N7 -49°; P5-C6-N7-H14 53°", "energy_above_the_lowest_kcal_per_mol": 0.64}
{"conformer": "5", "shape": "C1-C2-O4-P5 -172°; C2-O4-P5-C6 -78°; O4-P5-C6-N7 -160°; P5-C6-N7-H14 -62°", "energy_above_the_lowest_kcal_per_mol": 0.69}

CC(=O)O[P@H]COC(F)(F)F

{"conformer": "1", "shape": "C1-C2-O4-P5 -174°; C2-O4-P5-C6 -75°; O4-P5-C6-O7 -47°; P5-C6-O7-C8 177°; C6-O7-C8-F9 60°", "energy_above_the_lowest_kcal_per_mol": 0.00}
{"conformer": "2", "shape": "C1-C2-O4-P5 -180°; C2-O4-P5-C6 62°; O4-P5-C6-O7 82°; P5-C6-O7-C8 -180°; C6-O7-C8-F9 -59°", "energy_above_the_lowest_kcal_per_mol": 0.34}
{"conformer": "3", "shape": "C1-C2-O4-P5 -176°; C2-O4-P5-C6 58°; O4-P5-C6-O7 91°; P5-C6-O7-C8 -71°; C6-O7-C8-F9 73°", "energy_above_the_lowest_kcal_per_mol": 1.12}
{"conformer": "4", "shape": "C1-C2-O4-P5 179°; C2-O4-P5-C6 62°; O4-P5-C6-O7 81°; P5-C6-O7-C8 101°; C6-O7-C8-F9 -177°", "energy_above_the_lowest_kcal_per_mol": 1.30}
{"conformer": "5", "shape": "C1-C2-O4-P5 -169°; C2-O4-P5-C6 89°; O4-P5-C6-O7 -53°; P5-C6-O7-C8 169°; C6-O7-C8-F9 178°", "energy_above_the_lowest_kcal_per_mol": 1.42}